**Conformers (computed, gas phase, atoms numbered as in the SMILES, hydrogens last, from a machine-learned potential, ±0.4 kJ/mol)**

**C/C(=C/CCl)C(N)=O**

conformer,shape,energy above the lowest (kJ/mol)
1,C2-C3-C4-Cl5 98°; C1-C2-C6-N7 135°; C2-C6-N7-H15 -5°,0.00
2,C2-C3-C4-Cl5 176°; C1-C2-C6-N7 3°; C2-C6-N7-H15 2°,4.82
3,C2-C3-C4-Cl5 -141°; C1-C2-C6-N7 -19°; C2-C6-N7-H15 -174°,5.19
4,C2-C3-C4-Cl5 -128°; C1-C2-C6-N7 133°; C2-C6-N7-H15 -18°,11.02

**C/C(=C\CCl)C(N)=O**

conformer,shape,energy above the lowest (kJ/mol)
1,C2-C3-C4-Cl5 116°; C1-C2-C6-N7 -153°; C2-C6-N7-H15 173°,0.00
2,C2-C3-C4-Cl5 95°; C1-C2-C6-N7 -1°; C2-C6-N7-H15 -174°,2.50

**C/C(=C/CCl)CC#N**

conformer,shape,energy above the lowest (kJ/mol)
1,C2-C3-C4-Cl5 -96°; C1-C2-C6-C7 65°,0.00
2,C2-C3-C4-Cl5 111°; C1-C2-C6-C7 54°,2.82

**C/C(=C\CCl)CC#N**

conformer,shape,energy above the lowest (kJ/mol)
1,C2-C3-C4-Cl5 -111°; C1-C2-C6-C7 -59°,0.00
2,C2-C3-C4-Cl5 97°; C1-C2-C6-C7 177°,0.04
3,C2-C3-C4-Cl5 -113°; C1-C2-C6-C7 57°,1.49

**C/C(=C\CCl)CCl**

conformer,shape,energy above the lowest (kJ/mol)
1,C2-C3-C4-Cl5 112°; C1-C2-C6-Cl7 65°,0.00
2,C2-C3-C4-Cl5 111°; C1-C2-C6-Cl7 -66°,1.13

**C/C(=C\CCl)c1ccc(C#N)cc1**

conformer,shape,energy above the lowest (kJ/mol)
1,C2-C3-C4-Cl5 111°; C1-C2-C6-C7 33°,0.00
2,C2-C3-C4-Cl5 -94°; C1-C2-C6-C7 -147°,0.89